Heats of reaction (computed, isolated molecules, 298.15 K, ±2 to 5 kJ/mol)

reaction	heat of reaction (kJ/mol)	Gibbs energy of reaction (kJ/mol)
CCN1CCC(C=C(c2cnncn2)C(C)C)SC1 + chlorine, ClCl = CC(C)C(=CC1CCN(CCCl)CS1)c1cnncn1 + hydrogen chloride, Cl	-121	-117
CCN1CCC(C=C(c2cnncn2)C(C)C)SC1 + water, O = CCN1CCC(C(O)C(c2cnncn2)C(C)C)SC1	-35	17
CCN1CCC(C=C(c2cnncn2)C(C)C)SC1 + hydrogen, [H][H] = CCN1CCC(CC(c2cnncn2)C(C)C)SC1	-112	-75
CCN1CCC(C=C(c2cnncn2)C(C)C)SC1 + chlorine, ClCl = CCN1CCC(C=C(c2cnnc(Cl)n2)C(C)C)SC1 + hydrogen chloride, Cl	-127	-123
CCN1CCC(C=C(c2cnncn2)C(C)C)SC1 + water, O = CCN1CCC(CC(O)(c2cnncn2)C(C)C)SC1	-51	0
CCN1CCC(C=C(c2cnncn2)C(C)C)SC1 + hydrogen chloride, Cl = CCN1CCC(C(Cl)C(c2cnncn2)C(C)C)SC1	-52	-2
CCN1CCC(C=C(c2cnncn2)C(C)C)SC1 + hydrogen bromide, Br = CCN1CCC(C(Br)C(c2cnncn2)C(C)C)SC1	-52	-1
CCN1CCC(C=C(c2cnncn2)C(C)C)SC1 + nitric acid, O[N+](=O)[O-] = CCN1CCC(C=C(c2cnnc([N+](=O)[O-])n2)C(C)C)SC1 + water, O	-104	-97
CCN1CCCC1Br + chlorine, ClCl = ClCCN1CCCC1Br + hydrogen chloride, Cl	-116	-114
CCN1CCCC1Br + chlorine, ClCl = CCN1CCC(Cl)C1Br + hydrogen chloride, Cl	-124	-123
CCN1CCCC1Br + ammonia, N = CCN1CCCC1N + hydrogen bromide, Br	37	40
CCN1CCCC1Br = CCN1C=CCC1 + hydrogen bromide, Br	89	46
CCN1CCCC1Br + methane, C = ethane, CC + CN1CCCC1Br	18	14
CCN1CCCC1Br + hydrogen chloride, Cl = CCN1CCCC1Cl + hydrogen bromide, Br	15	15
CCN1CCCCCC1 + chlorine, ClCl = CCN1CCCCCC1Cl + hydrogen chloride, Cl	-162	-159
CCN1CCCCCC1 + methane, C = ethane, CC + CN1CCCCCC1	16	12
CCN1CCCCCC1 + chlorine, ClCl = ClCCN1CCCCCC1 + hydrogen chloride, Cl	-115	-114
CCN1CCCN1 + methane, C = ethane, CC + CN1CCCN1	18	15
CCN1CCCN1 + chlorine, ClCl = CCN1CC(Cl)CN1 + hydrogen chloride, Cl	-124	-122
CCN1CCCN1 + chlorine, ClCl = CC(Cl)N1CCCN1 + hydrogen chloride, Cl	-153	-151
CCN1CCCNC1 + chlorine, ClCl = ClCCN1CCCNC1 + hydrogen chloride, Cl	-125	-123
CCN1CCCNC1 + chlorine, ClCl = CCN1CCC(Cl)NC1 + hydrogen chloride, Cl	-153	-151
CCN1CCCNC1 + methane, C = ethane, CC + CN1CCCNC1	4	1
CCN1CCSC1C + hydrogen peroxide, OO = CCN1CCS(=O)C1C + water, O	-215	-212
CCN1CCSC1C + chlorine, ClCl = CC1SCCN1CCCl + hydrogen chloride, Cl	-122	-121
CCN1CCSC1C + methane, C = ethane, CC + CC1SCCN1C	12	8
CCN1CCSC1C + chlorine, ClCl = CC(Cl)N1CCSC1C + hydrogen chloride, Cl	-149	-148
CCNC1CC(Cl)C(C(N)=O)C1 + water, O = CCNC1CC(O)C(C(N)=O)C1 + hydrogen chloride, Cl	15	18
CCNC1CC(Cl)C(C(N)=O)C1 + water, O = CCNC1CC(Cl)C(C(=O)O)C1 + ammonia, N	8	13
CCNC1CC(Cl)C(C(N)=O)C1 + methane, C = ethane, CC + CNC1CC(Cl)C(C(N)=O)C1	17	17
CCNC1CC(Cl)C(C(N)=O)C1 + chlorine, ClCl = CCNC1CC(C(N)=O)C(Cl)(Cl)C1 + hydrogen chloride, Cl	-110	-106
CCNC1CC(Cl)C(C(N)=O)C1 = CCNC1CC=C(C(N)=O)C1 + hydrogen chloride, Cl	60	12
CCNC1CC(Cl)C(C(N)=O)C1 + methane, C = CCNC1CC(C)C(Cl)C1 + formamide, NC=O	38	27
CCNC1CC(Cl)C(C(N)=O)C1 + chlorine, ClCl = CCNC1CC(Cl)C(Cl)(C(N)=O)C1 + hydrogen chloride, Cl	-119	-115
CCNC1CC(Cl)C(C(N)=O)C1 = CCNC1C=CC(C(N)=O)C1 + hydrogen chloride, Cl	56	13
CCNCc1cocn1 + nitric acid, O[N+](=O)[O-] = CCNCc1coc([N+](=O)[O-])n1 + water, O	-82	-76
CCNCc1cocn1 + chlorine, ClCl = ClCCNCc1cocn1 + hydrogen chloride, Cl	-121	-117
CCNCc1cocn1 + nitric acid, O[N+](=O)[O-] = CCNCc1ncoc1[N+](=O)[O-] + water, O	-97	-90
CCNCc1cocn1 + methane, C = ethane, CC + CNCc1cocn1	19	16
CCNCc1cocn1 + chlorine, ClCl = CCNC(Cl)c1cocn1 + hydrogen chloride, Cl	-144	-141
CCNCc1cocn1 + chlorine, ClCl = CCNCc1ncoc1Cl + hydrogen chloride, Cl	-108	-105
CCNCc1cocn1 + chlorine, ClCl = CCNCc1coc(Cl)n1 + hydrogen chloride, Cl	-109	-106
CCNNc1cccc(C(F)(F)C(F)F)c1 + chlorine, ClCl = CCNNc1ccc(Cl)c(C(F)(F)C(F)F)c1 + hydrogen chloride, Cl	-103	-101
CCNNc1cccc(C(F)(F)C(F)F)c1 + chlorine, ClCl = CCNNc1cc(C(F)(F)C(F)F)ccc1Cl + hydrogen chloride, Cl	-124	-122
CCNNc1cccc(C(F)(F)C(F)F)c1 + methane, C = ethane, CC + CNNc1cccc(C(F)(F)C(F)F)c1	23	18
CCNNc1cccc(C(F)(F)C(F)F)c1 + nitric acid, O[N+](=O)[O-] = CCNNc1ccc([N+](=O)[O-])c(C(F)(F)C(F)F)c1 + water, O	-105	-98
CCNNc1cccc(C(F)(F)C(F)F)c1 + chlorine, ClCl = FC(F)C(F)(F)c1cccc(NNCCCl)c1 + hydrogen chloride, Cl	-119	-116
CCNNc1cccc(C(F)(F)C(F)F)c1 + nitric acid, O[N+](=O)[O-] = CCNNc1cc(C(F)(F)C(F)F)ccc1[N+](=O)[O-] + water, O	-131	-124
CCNNc1cccc(C(F)(F)C(F)F)c1 + chlorine, ClCl = CCNNc1cccc(C(F)(F)C(F)(F)Cl)c1 + hydrogen chloride, Cl	-115	-112
CCNNc1ccsn1 + chlorine, ClCl = CCNNc1cc(Cl)sn1 + hydrogen chloride, Cl	-106	-103
CCNNc1ccsn1 + chlorine, ClCl = CCNNc1nscc1Cl + hydrogen chloride, Cl	-114	-113
CCNNc1ccsn1 + nitric acid, O[N+](=O)[O-] = CCNNc1nscc1[N+](=O)[O-] + water, O	-120	-114
CCNNc1ccsn1 + nitric acid, O[N+](=O)[O-] = CCNNc1cc([N+](=O)[O-])sn1 + water, O	-99	-94
CCNNc1ccsn1 + methane, C = ethane, CC + CNNc1ccsn1	22	18
CCNNc1ccsn1 + chlorine, ClCl = ClCCNNc1ccsn1 + hydrogen chloride, Cl	-118	-115
CCNNc1ccsn1 + chlorine, ClCl = CC(Cl)NNc1ccsn1 + hydrogen chloride, Cl	-148	-145
CCNNc1nnns1 + methane, C = ethane, CC + CNNc1nnns1	23	19
CCNNc1nnns1 + chlorine, ClCl = CC(Cl)NNc1nnns1 + hydrogen chloride, Cl	-143	-140
CCNNc1nnns1 + chlorine, ClCl = ClCCNNc1nnns1 + hydrogen chloride, Cl	-118	-114
CCNc1c(C(F)F)cnn1C(N)=O + chlorine, ClCl = CCNc1c(C(F)(F)Cl)cnn1C(N)=O + hydrogen chloride, Cl	-120	-113
CCNc1c(C(F)F)cnn1C(N)=O + chlorine, ClCl = NC(=O)n1ncc(C(F)F)c1NCCCl + hydrogen chloride, Cl	-116	-109
CCNc1c(C(F)F)cnn1C(N)=O + water, O = CCNc1c(C(F)F)cnn1C(=O)O + ammonia, N	18	21
CCNc1c(C(F)F)cnn1C(N)=O + nitric acid, O[N+](=O)[O-] = CCNc1c(C(F)F)c([N+](=O)[O-])nn1C(N)=O + water, O	-100	-93
CCNc1c(C(F)F)cnn1C(N)=O + chlorine, ClCl = CCNc1c(C(F)F)c(Cl)nn1C(N)=O + hydrogen chloride, Cl	-118	-115
CCNc1c(C(F)F)cnn1C(N)=O + methane, C = CCNc1c(C)cnn1C(N)=O + FCF	31	25